**Calculated conformers (gas phase, atoms numbered as in the SMILES, hydrogens last, machine-learned potential, ±0.1 kcal/mol)**

COC(=O)C(C)(C)CCc1ccccc1:

conformer: shape | relative energy (kcal/mol)
1: C1-O2-C3-O4 4°; O2-C3-C5-C6 -67°; C3-C5-C8-C9 66°; C5-C8-C9-C10 -71°; C8-C9-C10-C11 -75° | 0.00
2: C1-O2-C3-O4 0°; O2-C3-C5-C6 176°; C3-C5-C8-C9 56°; C5-C8-C9-C10 -180°; C8-C9-C10-C11 86° | 0.45
3: C1-O2-C3-O4 -1°; O2-C3-C5-C6 -81°; C3-C5-C8-C9 -67°; C5-C8-C9-C10 175°; C8-C9-C10-C11 93° | 0.68

O=S(=O)(Nc1cccc(Br)c1)[C@H]1CSc2cnc(CO)cc21:

1: O1-S2-N4-C5 171°; S2-N4-C5-C6 -52°; O1-S2-C12-C13 34°; N17-C18-C19-O20 13°; C18-C19-O20-H34 -13°; hydrogen bond O20-H···N17 2.00 Å | 0.00
2: O1-S2-N4-C5 167°; S2-N4-C5-C6 -52°; O1-S2-C12-C13 32°; N17-C18-C19-O20 156°; C18-C19-O20-H34 -63° | 1.25
3: O1-S2-N4-C5 176°; S2-N4-C5-C6 147°; O1-S2-C12-C13 46°; N17-C18-C19-O20 -179°; C18-C19-O20-H34 -168° | 2.06
4: O1-S2-N4-C5 -56°; S2-N4-C5-C6 54°; O1-S2-C12-C13 32°; N17-C18-C19-O20 6°; C18-C19-O20-H34 -6°; hydrogen bond O20-H···N17 1.99 Å | 2.55
5: O1-S2-N4-C5 174°; S2-N4-C5-C6 -134°; O1-S2-C12-C13 166°; N17-C18-C19-O20 9°; C18-C19-O20-H34 -11°; hydrogen bond O20-H···N17 2.00 Å | 2.96

C/N=C/C=C\SC:

1: N2-C3-C4-C5 -178°; C4-C5-S6-C7 -166° | 0.00
2: N2-C3-C4-C5 -180°; C4-C5-S6-C7 -179° | 0.02

C/N=C\C=C\SC:

1: N2-C3-C4-C5 -179°; C4-C5-S6-C7 179° | 0.00
2: N2-C3-C4-C5 34°; C4-C5-S6-C7 171° | 3.67
3: N2-C3-C4-C5 -37°; C4-C5-S6-C7 165° | 3.71